# Computed bond dissociation enthalpies of Brc1cscc1Br (gas phase, 298.15 K, machine-learned potential, ±0.4 kcal/mol)

{"bond": "C-Br", "radicals_formed": "[Br] + Brc1[c]csc1", "bond_dissociation_enthalpy_kcal_per_mol": 83.8}
{"bond": "C-H", "radicals_formed": "Brc1[c]scc1Br + [H]", "bond_dissociation_enthalpy_kcal_per_mol": 119.2}